# Geometry (computed, gas phase, Å, at the energy minimum)

38
C15H21NO
C 0.3258 -1.5731 -0.9151
H -1.2882 -2.0135 -3.0423
C 1.4618 -1.9891 -3.0891
H -0.7136 -0.7149 -4.0913
H 1.2032 0.7025 -3.4087
H 0.4970 1.0889 -1.8451
H -0.6563 0.2874 -0.2657
C -0.8753 3.7644 2.4555
O 1.6944 -1.5724 2.4145
C -0.9594 -0.5363 2.4453
H -1.9862 -0.9044 2.4159
H -1.7043 -1.1328 -0.1993
H 2.1211 -2.5791 -0.1026
H -1.5212 -0.3246 -2.5754
C 0.5238 -1.0406 -2.3438
H -2.9783 3.6583 2.0419
H 1.5911 -1.6649 -4.1224
C -0.9492 0.9716 2.4790
H -0.8461 4.8448 2.4476
H 2.4466 -2.0192 -2.6218
H -0.0675 -2.5898 -1.0091
C -2.1063 1.7058 2.2393
H 1.1513 1.0754 2.8975
C -2.0727 3.0983 2.2286
H 1.0602 -3.0037 -3.1009
H 1.2197 3.5511 2.8790
C 0.2514 1.6476 2.7083
H 2.1181 0.3967 -1.9403
H -3.0398 1.1869 2.0602
C 1.0614 -1.4425 1.3832
C 1.5733 -1.6433 -0.0294
H -0.4649 -0.9453 3.3252
C 1.1191 0.3672 -2.3744
C -0.6796 -0.7870 -0.0570
N -0.2418 -1.0519 1.2986
C 0.2874 3.0357 2.6961
C -0.8310 -1.0223 -3.0516
H 2.2750 -0.8320 -0.2304
SMILES: CC(C)(C)[C@H]1CC(=O)N(Cc2ccccc2)C1